Distorted molecules, calculated positions (Å) and forces (eV/Å, ±0.009). Atoms in the order of the SMILES, hydrogens last

Cc1ccc(-c2ccc(C(F)(F)F)cc2)s1

Energy above the relaxed shape: 1.486 eV

atom x y z Fx Fy Fz
C1 -4.808 -1.074 0.372 -2.097 -2.969 0.780
C2 -3.537 -0.716 -0.151 4.829 1.159 -0.504
C3 -3.039 -0.362 -1.410 -4.132 -1.121 0.631
C4 -1.699 -0.028 -1.476 0.083 0.330 -1.912
C5 -1.048 -0.124 -0.328 0.889 -0.491 3.252
C6 0.368 0.116 -0.023 0.220 -2.260 2.558
C7 1.113 0.903 -0.868 -0.016 0.270 0.522
C8 2.427 1.144 -0.606 2.588 0.804 0.456
C9 3.120 0.611 0.545 -5.104 -0.679 -2.495
C10 4.494 0.777 0.679 4.330 2.542 1.598
F11 5.262 0.052 -0.093 0.265 -0.589 -1.604
F12 4.954 0.492 1.901 -0.404 -0.027 0.864
F13 4.871 2.108 0.481 -0.480 -1.156 -0.217
C14 2.416 -0.265 1.352 -3.263 0.210 -1.117
C15 1.013 -0.544 1.143 1.733 3.348 -3.749
S16 -2.123 -0.645 0.983 -0.646 0.298 -1.495
H17 -5.188 -0.368 1.110 0.179 -0.278 0.260
H18 -5.534 -1.059 -0.443 -0.089 -0.215 0.028
H19 -4.776 -2.210 0.805 -0.275 2.792 -0.797
H20 -3.801 -0.427 -2.228 1.196 0.357 0.444
H21 -1.220 0.246 -2.394 0.173 0.084 -0.307
H22 0.589 1.429 -1.629 -0.007 0.223 -0.722
H23 3.001 1.817 -1.281 -0.478 -0.567 0.602
H24 2.866 -0.724 2.151 1.138 -0.944 1.750
H25 0.427 -1.163 1.732 -0.632 -1.121 1.174

C#CC/C=C\C

Energy above the relaxed shape: 3.440 eV

atom x y z Fx Fy Fz
C1 1.597 2.489 1.515 -13.493 -8.211 -10.626
C2 0.629 1.834 0.844 10.535 6.693 7.388
C3 -0.108 1.050 0.048 -8.832 -0.358 3.797
C4 -0.654 -0.254 0.703 2.916 -0.913 -4.404
C5 -0.475 -1.452 0.045 -0.942 2.660 1.251
C6 -0.106 -1.671 -1.373 -4.505 0.643 0.071
H7 2.230 2.815 2.077 6.739 3.789 6.103
H8 -1.227 1.791 0.115 2.487 -1.867 -0.828
H9 0.126 1.021 -0.902 1.275 -0.430 -4.650
H10 -0.988 -0.248 1.680 -0.607 0.290 1.754
H11 -0.867 -2.211 0.641 -0.343 -1.831 0.469
H12 0.689 -2.252 -1.528 3.040 -2.551 -0.343
H13 -1.008 -2.130 -1.951 1.522 0.769 0.966
H14 0.113 -0.741 -1.797 0.207 1.319 -0.952